## Conformers (computed, isolated molecules, atoms numbered as in the SMILES, hydrogens last, machine-learned potential, ±0.004 eV)

### CO[C@@]1([Si](C)(C)C)CC[C@@H](O[C@H]2CCc3[nH]nnc32)CC1

conformer	shape	energy above the lowest (eV)
1	C1-O2-C3-Si4 -67°; O2-C3-Si4-C5 -154°; C9-C10-O11-C12 -68°; C10-O11-C12-C13 -176°; O2 on C3 axial; Si4 on C3 equatorial; O11 on C10 equatorial	0.000
2	C1-O2-C3-Si4 79°; O2-C3-Si4-C5 54°; C9-C10-O11-C12 -168°; C10-O11-C12-C13 151°; O2 on C3 axial; Si4 on C3 equatorial; O11 on C10 equatorial	0.030
3	C1-O2-C3-Si4 66°; O2-C3-Si4-C5 155°; C9-C10-O11-C12 -154°; C10-O11-C12-C13 85°; O2 on C3 axial; Si4 on C3 equatorial; O11 on C10 equatorial	0.058
4	C1-O2-C3-Si4 -68°; O2-C3-Si4-C5 87°; C9-C10-O11-C12 -168°; C10-O11-C12-C13 -89°; O2 on C3 axial; Si4 on C3 equatorial; O11 on C10 equatorial	0.085
5	C1-O2-C3-Si4 66°; O2-C3-Si4-C5 154°; C9-C10-O11-C12 -167°; C10-O11-C12-C13 -89°; O2 on C3 axial; Si4 on C3 equatorial; O11 on C10 equatorial	0.100

### Cc1ccc(/C=C\[C@H](C=O)[N+](=O)[O-])cc1

conformer	shape	energy above the lowest (eV)
1	C4-C5-C6-C7 -141°; C6-C7-C8-C9 -109°; C7-C8-C9-O10 99°; C7-C8-N11-O12 -120°	0.000
2	C4-C5-C6-C7 39°; C6-C7-C8-C9 -109°; C7-C8-C9-O10 99°; C7-C8-N11-O12 59°	0.000
3	C4-C5-C6-C7 138°; C6-C7-C8-C9 -130°; C7-C8-C9-O10 26°; C7-C8-N11-O12 -102°	0.036
4	C4-C5-C6-C7 -46°; C6-C7-C8-C9 -138°; C7-C8-C9-O10 18°; C7-C8-N11-O12 -165°	0.039
5	C4-C5-C6-C7 -132°; C6-C7-C8-C9 21°; C7-C8-C9-O10 -140°; C7-C8-N11-O12 -136°	0.124

### C=CO[C@H](/C=C/c1ccc(N)cc1)C(N)=O

conformer	shape	energy above the lowest (eV)
1	C1-C2-O3-C4 9°; C2-O3-C4-C5 -84°; O3-C4-C5-C6 -1°; C5-C6-C7-C8 10°; C9-C10-N11-H25 27°	0.000
2	C1-C2-O3-C4 10°; C2-O3-C4-C5 -85°; O3-C4-C5-C6 1°; C5-C6-C7-C8 10°; C9-C10-N11-H25 -157°	0.001
3	C1-C2-O3-C4 -5°; C2-O3-C4-C5 -166°; O3-C4-C5-C6 130°; C5-C6-C7-C8 -7°; C9-C10-N11-H25 157°	0.016
4	C1-C2-O3-C4 171°; C2-O3-C4-C5 -82°; O3-C4-C5-C6 0°; C5-C6-C7-C8 13°; C9-C10-N11-H25 -157°	0.032
5	C1-C2-O3-C4 -168°; C2-O3-C4-C5 -158°; O3-C4-C5-C6 6°; C5-C6-C7-C8 5°; C9-C10-N11-H25 157°	0.049

### C=CO[C@H](/C=C\c1ccc(N)cc1)C(N)=O

conformer	shape	energy above the lowest (eV)
1	C1-C2-O3-C4 1°; C2-O3-C4-C5 -79°; O3-C4-C5-C6 131°; C5-C6-C7-C8 -138°; C9-C10-N11-H25 27°	0.000
2	C1-C2-O3-C4 173°; C2-O3-C4-C5 -70°; O3-C4-C5-C6 130°; C5-C6-C7-C8 -141°; C9-C10-N11-H25 28°	0.064
3	C1-C2-O3-C4 -1°; C2-O3-C4-C5 -170°; O3-C4-C5-C6 147°; C5-C6-C7-C8 125°; C9-C10-N11-H25 -158°	0.207

### CCc1noc(B(O)O)c1C

conformer	shape	energy above the lowest (eV)
1	C1-C2-C3-N4 -106°; O5-C6-B7-O8 179°; C6-B7-O8-H17 180°; C6-B7-O9-H18 0°	0.000
2	C1-C2-C3-N4 109°; O5-C6-B7-O8 6°; C6-B7-O8-H17 0°; C6-B7-O9-H18 3°	0.145

### C=C[C@H](C=O)C[C@H](C=C)C=O

conformer	shape	energy above the lowest (eV)
1	C1-C2-C3-C4 -109°; C2-C3-C4-O5 -115°; C2-C3-C6-C7 -176°; C3-C6-C7-C8 -175°; C6-C7-C8-C9 127°	0.000
2	C1-C2-C3-C4 -110°; C2-C3-C4-O5 -115°; C2-C3-C6-C7 -173°; C3-C6-C7-C8 -170°; C6-C7-C8-C9 -99°	0.020
3	C1-C2-C3-C4 -106°; C2-C3-C4-O5 -102°; C2-C3-C6-C7 -158°; C3-C6-C7-C8 -61°; C6-C7-C8-C9 128°	0.056
4	C1-C2-C3-C4 -108°; C2-C3-C4-O5 -124°; C2-C3-C6-C7 -67°; C3-C6-C7-C8 -68°; C6-C7-C8-C9 -21°	0.069
5	C1-C2-C3-C4 -112°; C2-C3-C4-O5 -120°; C2-C3-C6-C7 -72°; C3-C6-C7-C8 -171°; C6-C7-C8-C9 -10°	0.080